Calculated proton affinities of CS(=O)CCCN (gas phase, 298.15 K, ±0.4 kcal/mol):

| ion formed | atom | proton affinity (kcal/mol) |
| --- | --- | --- |
| CS(=O)CCC[NH3+] | N | 235.4 |